Bonds broken and formed, computed (isolated molecules, 298.15 K, bond dissociation enthalpies in kcal/mol, ±0.4 kcal/mol)

FCC1C=N1 + C -> CCF + C1=NC1: ΔH 3.7 kcal/mol
  broken: C-C in FCC1C=N1 95.0, C-H in C 104.7
  formed: C-C in CCF 92.8, C-H in C1=NC1 103.2